Conformers (computed, isolated molecules, atoms numbered as in the SMILES, hydrogens last, from a machine-learned potential, ±0.004 eV):

CC(C)C(=O)CCC(=O)c1ccccc1

| conformer | shape | energy above the lowest (eV) |
| --- | --- | --- |
| 1 | C1-C2-C4-O5 -29°; C2-C4-C6-C7 160°; C4-C6-C7-C8 -70°; C6-C7-C8-O9 -6°; C7-C8-C10-C11 179° | 0.000 |
| 2 | C1-C2-C4-O5 -133°; C2-C4-C6-C7 160°; C4-C6-C7-C8 -67°; C6-C7-C8-O9 -7°; C7-C8-C10-C11 3° | 0.038 |
| 3 | C1-C2-C4-O5 -90°; C2-C4-C6-C7 -171°; C4-C6-C7-C8 -180°; C6-C7-C8-O9 0°; C7-C8-C10-C11 -3° | 0.053 |
| 4 | C1-C2-C4-O5 -140°; C2-C4-C6-C7 171°; C4-C6-C7-C8 -179°; C6-C7-C8-O9 2°; C7-C8-C10-C11 -178° | 0.088 |

CC(C)C(=O)CCC(N)=O

| conformer | shape | energy above the lowest (eV) |
| --- | --- | --- |
| 1 | C1-C2-C4-O5 -92°; C2-C4-C6-C7 -159°; C4-C6-C7-C8 65°; C6-C7-C8-N9 -157°; C7-C8-N9-H22 20° | 0.000 |
| 2 | C1-C2-C4-O5 -89°; C2-C4-C6-C7 -169°; C4-C6-C7-C8 75°; C6-C7-C8-N9 -98°; C7-C8-N9-H22 170°; hydrogen bond N9-H···O5 2.25 Å | 0.001 |
| 3 | C1-C2-C4-O5 35°; C2-C4-C6-C7 -176°; C4-C6-C7-C8 -80°; C6-C7-C8-N9 90°; C7-C8-N9-H22 -17°; hydrogen bond N9-H···O5 2.14 Å | 0.016 |
| 4 | C1-C2-C4-O5 -8°; C2-C4-C6-C7 -143°; C4-C6-C7-C8 64°; C6-C7-C8-N9 -176°; C7-C8-N9-H22 15° | 0.022 |
| 5 | C1-C2-C4-O5 92°; C2-C4-C6-C7 175°; C4-C6-C7-C8 81°; C6-C7-C8-N9 -91°; C7-C8-N9-H22 18°; hydrogen bond N9-H···O5 2.13 Å | 0.053 |

CCC(=O)CCC(=O)B(O)O

| conformer | shape | energy above the lowest (eV) |
| --- | --- | --- |
| 1 | C1-C2-C3-O4 7°; C2-C3-C5-C6 -159°; C3-C5-C6-C7 65°; C5-C6-C7-O8 7°; C6-C7-B9-O10 -2°; hydrogen bond O11-H···O8 2.28 Å | 0.000 |
| 2 | C1-C2-C3-O4 5°; C2-C3-C5-C6 -172°; C3-C5-C6-C7 -61°; C5-C6-C7-O8 -47°; C6-C7-B9-O10 -174°; hydrogen bond O10-H···O8 2.28 Å | 0.016 |
| 3 | C1-C2-C3-O4 6°; C2-C3-C5-C6 -160°; C3-C5-C6-C7 67°; C5-C6-C7-O8 7°; C6-C7-B9-O10 2°; hydrogen bond O11-H···O8 2.26 Å | 0.127 |